**Calculated geometry (gas phase, Å, at the energy minimum)**

25
C9H14O2
C 0.261 -0.792 -1.884
H -1.490 -0.631 -0.574
C -1.904 -1.888 -2.181
H 0.469 2.277 2.104
H -3.977 -1.902 -2.625
C 1.526 2.310 1.836
H 0.601 -1.278 -2.791
O -3.656 -1.554 -0.605
H 2.117 0.147 -1.663
H -0.119 0.657 0.439
H 3.409 1.753 2.732
H 1.814 3.358 1.721
H -1.542 -2.353 -3.092
H -3.414 -3.298 -1.704
H 2.738 1.670 0.102
C -3.312 -2.212 -1.811
C 1.126 0.020 -1.241
C 1.757 1.568 0.559
C 2.342 1.707 2.976
H -4.559 -1.785 -0.386
C 0.858 0.756 -0.020
O 1.950 0.378 3.263
C -1.100 -1.081 -1.477
H 1.923 -0.101 2.430
H 2.183 2.273 3.892
SMILES: OC/C=C/C=C\C=C\CCO

12
C5H3ClF2S
Cl -3.387 -1.381 0.037
S -1.955 1.106 0.813
H -0.488 -1.830 -0.694
F 2.206 -1.140 0.189
H 1.896 -0.041 -1.427
C 1.708 0.003 -0.355
C -0.701 -0.866 -0.261
C -0.270 1.267 0.565
H 0.246 2.166 0.853
F 2.422 1.040 0.149
C -1.943 -0.475 0.139
C 0.265 0.150 -0.007
SMILES: FC(F)c1csc(Cl)c1

19
C6H10O3
H -0.202 -3.519 -2.072
H 1.323 1.501 -0.516
C -0.207 -1.937 0.690
O -0.455 -3.399 -1.149
C -0.309 2.929 -0.499
H 0.202 -2.738 1.306
H -0.722 2.627 -1.459
C -0.331 0.542 0.333
C 0.351 -0.586 1.084
H 1.426 -0.540 0.913
H 0.185 -0.409 2.150
H 0.923 2.078 1.078
O 0.801 -1.574 -1.467
C 0.482 1.793 0.119
H -1.143 3.214 0.140
O -1.472 0.431 -0.058
H 0.325 3.800 -0.651
C 0.113 -2.248 -0.745
H -1.290 -1.961 0.803
SMILES: CCC(=O)CCC(=O)O

46
C16H27N3
H 0.843 -2.508 -1.428
H -2.699 -2.132 -0.912
C 2.405 -0.723 -2.835
C 2.125 -0.774 0.880
C -0.731 -2.334 0.041
N 2.385 1.128 -0.665
C -0.479 0.562 -0.814
H -1.311 1.769 2.624
H 1.773 1.691 -0.083
H 0.291 -0.568 -3.422
H -0.685 -1.939 -2.057
H -2.067 4.148 2.822
C -1.216 3.646 0.784
C 1.494 -2.101 1.282
H 1.729 0.004 1.536
N 2.769 -1.099 -1.457
H -0.292 -0.992 1.666
H -3.935 -1.190 0.913
C -2.275 3.600 1.907
H -2.315 2.058 -0.244
H -0.730 -3.427 -0.060
C 1.962 -0.282 -0.559
H 3.318 1.209 -0.275
C -2.884 -1.414 1.030
H 1.808 -2.899 0.605
H -2.974 1.439 2.078
C -1.518 2.160 0.503
H -0.417 -2.677 2.125
H 3.206 -0.815 1.059
H 1.030 0.949 -2.890
H 2.421 -1.609 -3.470
H 3.090 0.014 -3.257
H -3.260 3.883 1.539
C 0.008 -1.841 -1.216
H -0.211 3.739 1.196
H -1.382 0.570 -1.440
C 0.993 -0.123 -2.718
C -2.183 -1.935 0.024
N -0.390 1.314 0.205
H 3.754 -0.956 -1.276
H 1.880 -2.361 2.269
C -0.030 -2.007 1.356
C 0.577 -0.405 -1.253
H -2.438 -1.195 1.990
H -1.343 4.355 -0.031
C -2.098 2.066 1.930
SMILES: C=C[C@@H]1CCC[C@@]2(N)NCC[C@@]2(/C=N/C2CCC2)C1

46
C16H27N3
C 2.953 -2.426 1.699
H -1.140 -1.319 0.346
C -0.876 1.907 0.352
C -0.045 0.571 0.382
H 0.870 -0.861 -3.581
H 0.576 2.974 -0.805
H -0.739 -0.788 1.968
H 1.310 0.739 -1.295
H -1.400 3.284 1.728
H -3.245 -0.299 0.746
H -2.608 0.602 2.107
H 0.984 -1.830 1.006
H -0.921 3.544 -2.741
H -1.875 -2.134 -3.099
H 1.577 1.789 1.242
H 0.486 1.673 -3.213
C 1.712 -1.511 1.756
C -0.534 0.109 -2.188
N -0.658 2.603 1.619
C 1.235 0.758 1.190
N -2.284 1.503 0.250
N 1.988 -0.096 1.761
H 0.851 -0.888 -0.876
H -0.528 -2.745 -4.206
C 0.454 0.120 -1.008
C -0.546 1.458 -2.918
H 3.801 -1.905 2.140
H 1.842 -1.563 3.917
H 3.235 -2.838 0.732
H -2.495 1.254 -0.706
C -0.124 -0.963 -3.155
C -1.100 2.649 -2.142
C 2.265 -3.351 2.727
C -2.403 0.304 1.079
C -1.058 -0.441 0.988
C -0.881 -2.002 -3.506
H 2.883 -3.799 3.499
H -0.864 3.877 -0.416
H -2.187 2.573 -2.067
H -1.541 -0.142 -1.838
H -1.115 1.351 -3.844
C -0.514 2.900 -0.755
H 0.332 -2.327 3.361
H 1.683 -4.131 2.239
H -0.735 1.964 2.403
C 1.380 -2.150 3.124
SMILES: C=C[C@@H]1CCC[C@@]2(N)NCC[C@@]2(/C=N\C2CCC2)C1

20
C8H9NO2
H -2.140 0.490 -0.567
H 0.847 -1.298 -3.013
H 2.108 -0.744 -1.926
C -0.220 -0.530 -0.466
C 0.268 0.411 1.793
H -1.704 1.362 1.920
C -1.481 0.044 0.172
H 1.624 0.274 -3.320
C 0.238 0.253 -1.701
H -0.285 -1.585 -0.734
N -0.444 -1.308 3.636
C -0.964 1.083 1.175
C -0.110 -0.539 2.839
H -0.645 1.976 0.641
O 1.992 -0.786 0.549
H -2.020 -0.744 0.698
C 1.280 -0.410 -2.551
O -0.224 1.344 -1.944
C 0.863 -0.386 0.611
H 1.017 1.094 2.187
SMILES: CC(=O)[C@@H]1CC[C@@H](C#N)C1=O